## Enthalpies of isomers, computed (gas phase, 298.15 K)

### C5H9NO2Si (±0.8 kJ/mol)

isomer: ΔH relative to the lowest isomer listed (kJ/mol)
O=C(O)C/N=C/C=C/[SiH3]: 0.0
O=C(O)C/N=C/C=C\[SiH3]: 7.3
O=C(O)C/N=C\C=C\[SiH3]: 8.1
O=C(O)C/N=C\C=C/[SiH3]: 16.4

### C16H27N3O4 (±1.4 kJ/mol)

CCO[C@]12C[C@H](C(=O)O[C@H]3CCNCN(C(N)=O)C3)CC[C@H]1C2: 0.0
CCO[C@]12C[C@H](C(=O)O[C@@H]3CCNCN(C(N)=O)C3)CC[C@H]1C2: 4.2
CCO[C@]12C[C@H](C(=O)O[C@H]3CCNCN(C(N)=O)C3)CC[C@@H]1C2: 112.0
CCO[C@]12C[C@H](C(=O)O[C@@H]3CCNCN(C(N)=O)C3)CC[C@@H]1C2: 124.8

### C19H17NS (±4 kJ/mol)

C#C[C@H](Cc1cnc(CC)s1)c1cccc2ccccc12: 0.0
CCc1ccc(SC)cc1C#Cn1cc2ccccc2c1: 76.6

### C11H14O3S (±3 kJ/mol)

COc1ccc(C[C@H](S)OC(C)=O)cc1: 0.0
COc1ccc([C@H](CS)OC(C)=O)cc1: 2.2
CS[C@H](COc1ccccc1)OC(C)=O: 17.2
CC(=O)O[C@H](Cc1ccccc1)[S@](C)=O: 34.7
C=C[C@H](OC/C=C/[S@](C)=O)c1ccco1: 309.9

### C15H28N2O (±1.2 kJ/mol)

C1CC[C@H]2CNCC[C@H]3CCCCO[C@@H]3[C@@H]2NC1: 0.0
C1CC[C@H]2CNCC[C@H]3CCCCO[C@@H]3[C@H]2NC1: 1.1
C1CC[C@H]2CNCC[C@H]3CCCCO[C@H]3[C@@H]2NC1: 12.8
C1CC[C@H]2CNCC[C@H]3CCCCO[C@H]3[C@H]2NC1: 22.7

### C7H9NS2 (±0.8 kJ/mol)

CSC/N=C/c1cccs1: 0.0
CSC/N=C\c1cccs1: 19.0

### C7H7NO4 (±2 kJ/mol)

COC(=O)c1cocc1C(N)=O: 0.0
COC(=O)c1ccc(C(N)=O)o1: 4.9
CC(=O)Oc1ccc(C(N)=O)o1: 5.9
NCc1cc(C(=O)O)oc1C=O: 59.4
CC(=O)Cc1cc(C(=O)O)on1: 114.4
O=C(O)Cc1cc([C@H]2CO2)on1: 225.0
COC(=O)c1cc([C@H]2CO2)no1: 281.7
COc1cccc([N+](=O)[O-])c1O: 317.3

### C15H12N4O4S (±4 kJ/mol)

O=C(c1cc[nH]n1)c1cccc(S(=O)(=O)Nc2cccnc2)c1O: 0.0
O=C(Cc1cnoc1)c1cc(NS(=O)(=O)c2ccccc2)cnn1: 215.5
C#Cc1nnoc1[C@H](N)C(=O)OC(=O)c1ccc(S)c2c1CCN2: 236.6
CCO[C@H](C=O)C(=O)c1c(Sc2nc(C#CC#N)no2)c[nH]c1C: 354.5